# Calculated isomers (isolated molecules, 298.15 K)

## C6H2F3N3 (±2 kJ/mol)

isomer,ΔH relative to the lowest isomer listed (kJ/mol)
N#Cc1cnc(C(F)(F)F)nc1,0.0
N#Cc1nccc(C(F)(F)F)n1,4.3
N#Cc1ncc(C(F)(F)F)cn1,5.3
N#Cc1ccnc(C(F)(F)F)n1,5.5
N#Cc1cnc(C(F)(F)F)cn1,16.9
N#Cc1cncc(C(F)(F)F)n1,17.7

## C10H10O2 (±2 kJ/mol)

isomer,ΔH relative to the lowest isomer listed (kJ/mol)
O=C(O)/C=C/Cc1ccccc1,0.0
c1ccc([C@@H]2O[C@H]2[C@H]2CO2)cc1,242.2

## C12H10O (±1 kJ/mol)

isomer,ΔH relative to the lowest isomer listed (kJ/mol)
C1=C[C@@H]2C(=C1)C=C[C@H]2c1ccco1,0.0
C1=C[C@@H]2C(=C1)C=C[C@@H]2c1ccco1,1.2

## C11H8BrF3O2 (±1.1 kJ/mol)

isomer,ΔH relative to the lowest isomer listed (kJ/mol)
O=C(/C=C(\O)c1ccc(C(F)(F)F)cc1)CBr,0.0
O=C(/C=C(/O)c1ccc(C(F)(F)F)cc1)CBr,53.1

## C10H11FO3 (±3 kJ/mol)

isomer,ΔH relative to the lowest isomer listed (kJ/mol)
Cc1ccc(COC(=O)OCF)cc1,0.0
O=C(OCCc1ccccc1)[C@@H](O)F,7.8
O=C(OCF)[C@@H](O)Cc1ccccc1,13.9
O=C(O)C[C@@H](F)COc1ccccc1,14.0
CC(=O)OCOCc1ccc(F)cc1,40.2
O=CCOCOCc1ccc(F)cc1,157.7

## C7H9NO (±0.8 kJ/mol)

isomer,ΔH relative to the lowest isomer listed (kJ/mol)
N#C[C@@H]1CCC[C@H]1C=O,0.0
N#C[C@@H]1CCC[C@@H]1C=O,6.2